Deprotonation enthalpy by substituent, calculated (isolated molecules, 298.15 K, from a machine-learned potential, ±2 kJ/mol):

substituent	molecule	product	deprotonation enthalpy (kJ/mol)
formyl	O=CCCCCO	O=C[CH-]CCCO	1468.4
acetyl	CC(=O)CCCCO	CC(=O)[CH-]CCCO	1477.5
nitro	O=[N+]([O-])CCCCO	O=[N+]([O-])[CH-]CCCO	1480.3
carboxy	O=C(O)CCCCO	O=C(O)[CH-]CCCO	1494.4
methylsulfonyl	CS(=O)(=O)CCCCO	CS(=O)(=O)[CH-]CCCO	1506.2
methoxycarbonyl	COC(=O)CCCCO	COC(=O)[CH-]CCCO	1509.2
carbamoyl	NC(=O)CCCCO	NC(=O)[CH-]CCCO	1519.2
cyano	N#CCCCCO	N#C[CH-]CCCO	1557.7